Relaxed molecules: computed positions (Å); atoms in no particular order

Positions:
F1 0.87 2.25 2.65
C2 -0.16 1.09 0.87
C3 1.06 1.30 1.74
H4 1.72 -2.56 0.40
H5 0.61 -1.65 -2.21
C6 -0.17 0.11 -0.13
H7 0.53 -1.82 1.47
C8 1.32 -1.00 -1.67
H9 -3.24 0.88 -1.33
C10 0.78 -2.01 0.43
N11 -1.18 1.91 1.11
F12 2.12 1.66 1.00
C13 -2.35 0.91 -0.72
F14 1.41 0.19 2.41
H15 -1.35 -0.68 -1.74
C16 -1.30 0.04 -0.94
N17 0.95 -0.76 -0.29
H18 0.00 -2.64 -0.01
H19 -3.06 2.51 0.54
H20 1.39 -0.05 -2.21
C21 -2.25 1.82 0.33
H22 2.29 -1.48 -1.69

SMILES: CN(C)c1cccnc1C(F)(F)F

---

Positions:
C1 0.13 -2.02 -0.04
C2 3.04 -0.87 1.16
C3 -1.10 -0.48 -2.00
H4 0.61 -2.62 0.72
H5 0.66 4.88 0.89
O6 -1.51 4.05 2.97
O7 -0.36 2.62 1.65
H8 -0.93 -4.24 -3.31
H9 -0.42 -0.44 2.93
H10 -1.40 1.79 3.25
C11 3.36 -0.40 -0.05
C12 -1.16 -1.87 -2.07
H13 -2.50 -4.00 -4.12
C14 0.86 0.06 1.20
C15 0.19 -0.63 0.04
H16 -0.57 -3.72 -1.13
H17 2.67 0.13 -0.69
H18 -0.79 5.84 1.28
H19 -0.84 4.60 0.01
C20 -0.54 -2.64 -1.09
C21 -0.13 0.38 2.28
C22 -0.43 0.13 -0.95
O23 -1.83 -2.38 -3.14
H24 -0.39 1.21 -0.90
H25 -1.58 0.10 -2.77
C26 -0.84 3.85 1.99
O27 1.86 -0.75 1.82
H28 3.74 -1.43 1.76
H29 -2.44 -4.21 -2.36
C30 -1.92 -3.79 -3.23
H31 4.36 -0.58 -0.41
H32 1.32 0.99 0.85
C33 -0.43 4.87 0.98
C34 -0.68 1.57 2.48

SMILES: C=CO[C@H](/C=C\OC(C)=O)c1ccc(OC)cc1

---

Positions:
H1 3.15 2.35 -0.80
H2 0.96 -1.18 -0.13
C3 0.18 1.37 -0.22
C4 1.75 2.45 0.94
H5 0.46 -2.45 -1.22
H6 -1.68 -2.68 0.06
C7 0.08 -1.65 -0.58
C8 -0.99 0.67 -0.79
C9 2.22 2.16 -0.29
C10 -0.64 -0.64 -1.48
H11 2.29 2.96 1.72
H12 -0.31 -0.96 1.98
O13 1.28 1.50 -1.02
H14 -0.22 -3.15 0.91
H15 -1.68 -1.77 2.26
C16 -0.76 -2.29 0.50
C17 0.42 1.93 0.99
Cl18 -1.82 1.74 -1.99
H19 -0.28 1.96 1.81
H20 -0.01 -0.41 -2.34
N21 -1.14 -1.32 1.53
H22 -1.70 0.51 0.01
H23 -1.56 -1.08 -1.86

SMILES: NCCC[C@H](Cl)c1ccco1